Computed proton affinities of CS(=O)(=O)c1cccc(C(=O)CN)c1 (gas phase, 298.15 K, from a machine-learned potential, ±2 kJ/mol)

| ion formed | atom | proton affinity (kJ/mol) |
| --- | --- | --- |
| CS(=O)(=O)c1cccc(C(=O)C[NH3+])c1 | N | 913.8 |
| CS(=O)(=O)c1cccc(C(=[OH+])CN)c1 | O | 889.6 |
| CS(=O)(=[OH+])c1cccc(C(=O)CN)c1 | O | 823.2 |